Computed forces (±9 meV/Å), one bond to hydrogen stretched or pressed. Atoms in the order of the SMILES, hydrogens last

| molecule | bond | relaxed length (Å) | length (Å) | force on H, away from its neighbour (meV/Å) | energy above the relaxed shape (meV) |
| --- | --- | --- | --- | --- | --- |
| COP(=O)(OC)OCC(=O)OCSC | C1–H17 | 1.088 | 1.306 | -3967 | 529 |